Bond lengths and angles, calculated (gas phase, atoms numbered as in the SMILES, hydrogens last):

CN(C)[C@H]1N[C@H]1C(F)F:

bond	length (Å)
C1-N2	1.458
N2-C3	1.457
N2-C4	1.429
C4-N5	1.459
N5-C6	1.473
C6-C7	1.490
C7-F8	1.360
C7-F9	1.363
C6-C4	1.478

angle	value (degrees)
C1-N2-C3	110.6
C1-N2-C4	110.4
C3-N2-C4	110.0
N2-C4-N5	118.1
N2-C4-C6	119.3
N5-C4-C6	60.2
C4-N5-C6	60.6
N5-C6-C7	118.6
N5-C6-C4	59.3
C7-C6-C4	119.4
C6-C7-F8	110.0
C6-C7-F9	109.5
F8-C7-F9	106.6

CN(C)[C@H]1N[C@H]1CO:

bond	length (Å)
C1-N2	1.459
N2-C3	1.458
N2-C4	1.440
C4-N5	1.462
N5-C6	1.472
C6-C7	1.515
C7-O8	1.409
C6-C4	1.476

angle	value (degrees)
C1-N2-C3	110.6
C1-N2-C4	110.1
C3-N2-C4	109.8
N2-C4-N5	119.1
N2-C4-C6	119.2
N5-C4-C6	60.1
C4-N5-C6	60.4
N5-C6-C7	119.3
N5-C6-C4	59.5
C7-C6-C4	121.4
C6-C7-O8	113.5

CN(C)[C@H]1N[C@@H]1CO:

bond	length (Å)
C1-N2	1.456
N2-C3	1.455
N2-C4	1.428
C4-N5	1.464
N5-C6	1.482
C6-C7	1.499
C7-O8	1.415
C6-C4	1.472

angle	value (degrees)
C1-N2-C3	110.8
C1-N2-C4	110.3
C3-N2-C4	110.6
N2-C4-N5	117.4
N2-C4-C6	118.3
N5-C4-C6	60.7
C4-N5-C6	60.0
N5-C6-C7	112.8
N5-C6-C4	59.4
C7-C6-C4	121.8
C6-C7-O8	110.9

CN(C)[C@H]1N[C@@H]1Cl:

bond	length (Å)
C1-N2	1.453
N2-C3	1.453
N2-C4	1.422
C4-N5	1.467
N5-C6	1.451
C6-Cl7	1.755
C6-C4	1.470

angle	value (degrees)
C1-N2-C3	111.6
C1-N2-C4	110.7
C3-N2-C4	110.2
N2-C4-N5	115.1
N2-C4-C6	119.4
N5-C4-C6	59.2
C4-N5-C6	60.5
N5-C6-Cl7	119.0
N5-C6-C4	60.3
Cl7-C6-C4	118.9

CN(C)[C@H]1N[C@H]1Oc1ccccc1:

bond	length (Å)
C1-N2	1.455
N2-C3	1.455
N2-C4	1.424
C4-N5	1.478
N5-C6	1.463
C6-O7	1.386
O7-C8	1.372
C8:C9	1.391
C9:C10	1.394
C10:C11	1.387
C11:C12	1.394
C12:C13	1.386
C6-C4	1.469
C13:C8	1.393

angle	value (degrees)
C1-N2-C3	111.2
C1-N2-C4	110.2
C3-N2-C4	110.8
N2-C4-N5	117.9
N2-C4-C6	119.0
N5-C4-C6	59.5
C4-N5-C6	59.9
N5-C6-O7	120.0
N5-C6-C4	60.5
O7-C6-C4	117.1
C6-O7-C8	115.7
O7-C8-C9	123.6
O7-C8-C13	115.8
C9-C8-C13	120.7